Isomers (calculated, gas phase, 298.15 K):

C6H11O4P (±0.5 kcal/mol)

isomer,ΔH relative to the lowest isomer listed (kcal/mol)
CP(C)CC(=O)OC(=O)CO,47.7
CC(=O)OOC(=O)CP(C)C,92.8
CP(C)CC(=O)[C@@H](O)C(=O)O,42.1
CP(C)COC(=O)OCC=O,61.0
O=P(O)(O)O/C=C\CC1CC1,0.0

C5H11NO2 (±0.18 kcal/mol)

isomer,ΔH relative to the lowest isomer listed (kcal/mol)
COC[C@@H]1O[C@H]1CN,0.0
COC[C@@H]1O[C@@H]1CN,1.0

C9H11F3O2 (±0.2 kcal/mol)

isomer,ΔH relative to the lowest isomer listed (kcal/mol)
C=CC(C=C)OC/C=C\OC(F)(F)F,0.0
C=CC(C=C)OC/C=C/OC(F)(F)F,0.4

C9H14ClF2NO4S (±0.3 kcal/mol)

isomer,ΔH relative to the lowest isomer listed (kcal/mol)
COC(=O)[C@@H]1[C@H](C(F)F)C[C@@H](Cl)C[C@@H]1S(N)(=O)=O,0.0
COC(=O)[C@@H]1[C@@H](C(F)F)C[C@@H](Cl)C[C@@H]1S(N)(=O)=O,1.4
COC(=O)[C@@H]1[C@@H](C(F)F)C[C@@H](Cl)C[C@H]1S(N)(=O)=O,0.2
COC(=O)[C@@H]1[C@@H](C(F)F)C[C@H](Cl)C[C@@H]1S(N)(=O)=O,2.9